**Electron affinities of radicals (computed, gas phase, 298.15 K, ±2 kJ/mol)**

{"radical": "O=C=C([CH]C(=O)O)B(O)O", "anion": "O=C=C([CH-]C(=O)O)B(O)O", "electron_affinity_kj_per_mol": 214.4}
{"radical": "[O]CCC(Br)=C=O", "anion": "O=C=C(Br)CC[O-]", "electron_affinity_kj_per_mol": 215.5}
{"radical": "[O]B(O)C(=C=O)CC(=O)O", "anion": "O=C=C(CC(=O)O)B([O-])O", "electron_affinity_kj_per_mol": 330.0}
{"radical": "[O]C(=O)CC(=C=O)B(O)O", "anion": "O=C=C(CC(=O)[O-])B(O)O", "electron_affinity_kj_per_mol": 419.8}